# Bond dissociation enthalpies, calculated (isolated molecules, 298.15 K, ±1.9 kJ/mol)

## COc1cocc1Cl

bond,radicals formed,bond dissociation enthalpy (kJ/mol)
C-H,COc1co[c]c1Cl + hydrogen atom ([H]),507
C-H,COc1[c]occ1Cl + hydrogen atom ([H]),505
C-O,methoxy radical (C[O]) + Clc1[c]coc1,442
C-Cl,COc1[c]coc1 + chlorine atom ([Cl]),423
C-H,[CH2]Oc1cocc1Cl + hydrogen atom ([H]),413
C-O,methyl radical ([CH3]) + [O]c1cocc1Cl,253

## c1noc2c1CCS2

bond,radicals formed,bond dissociation enthalpy (kJ/mol)
C-H,[c]1noc2c1CCS2 + hydrogen atom ([H]),485
C-H,[CH]1Cc2cnoc2S1 + hydrogen atom ([H]),383
C-H,[CH]1CSc2oncc21 + hydrogen atom ([H]),366